Tautomers (computed, gas phase, 298.15 K, machine-learned potential, ±0.5 kcal/mol):

tautomer A: tautomer B | ΔH (A to B) (kcal/mol) | ΔG (A to B) (kcal/mol) | B at equilibrium (%)
C#CCOC(O)=CO[N+](=O)[O-]: C#CCOC(=O)CO[N+](=O)[O-] | -24.4 | -23.9 | >99
C#CCOC(O)=CS(C)(=O)=O: C#CCOC(=O)CS(C)(=O)=O | -15.1 | -15.8 | >99
C#CCOC(O)=C[N+](=O)[O-]: C#CCOC(=O)C[N+](=O)[O-] | -10.2 | -11.6 | >99
C#CCOC(=O)C=[N+]([O-])O: C#CCOC(=O)C[N+](=O)[O-] | -10.6 | -10.9 | >99
C#CCOC(O)=C=[N+]([O-])O: C#CCOC(=O)C[N+](=O)[O-] | -59.5 | -59.1 | >99
C#CCOC(O)=Cc1ccccc1: C#CCOC(=O)Cc1ccccc1 | -22.2 | -22.4 | >99
C=C(C)C=C(O)OCC: C=C(C)CC(=O)OCC | -21.7 | -21.9 | >99
C=C(C)C=C(O)OCCF: C=C(C)CC(=O)OCCF | -22.5 | -22.6 | >99
C=C(C)COC(O)=CC#CC: C=C(C)COC(=O)CC#CC | -17.3 | -17.7 | >99
C=C(C)COC(=O)C=C(O)O: C=C(C)COC(=O)CC(=O)O | -7.7 | -8.5 | >99
C=C(C)COC(O)=CC(=O)O: C=C(C)COC(=O)CC(=O)O | -8.5 | -9.3 | >99